Calculated bond strengths (gas phase, 298.15 K, some bonds left out, ±2 kJ/mol):

ClCCc1cccc(-c2ccccc2)c1

bond: radicals formed, bond dissociation enthalpy (kJ/mol)
C-C: ClCCc1c[c]ccc1 + [c]1ccccc1, 494
C-H: ClCCc1[c]ccc(-c2ccccc2)c1 + [H], 473
C-H: ClCCc1cccc(-c2cc[c]cc2)c1 + [H], 473
C-H: ClCCc1cc[c]c(-c2ccccc2)c1 + [H], 472
C-H: ClCCc1c[c]cc(-c2ccccc2)c1 + [H], 471
C-H: ClCCc1cccc(-c2c[c]ccc2)c1 + [H], 471
C-H: ClCCc1[c]c(-c2ccccc2)ccc1 + [H], 471
C-H: ClCCc1cccc(-c2[c]cccc2)c1 + [H], 471
C-C: [CH2]CCl + [c]1cccc(-c2ccccc2)c1, 430
C-H: Cl[CH]Cc1cccc(-c2ccccc2)c1 + [H], 410
C-H: ClC[CH]c1cccc(-c2ccccc2)c1 + [H], 369
C-Cl: [Cl] + [CH2]Cc1cccc(-c2ccccc2)c1, 358
C-C: [CH2]Cl + [CH2]c1cccc(-c2ccccc2)c1, 322

CC(=O)NCC(=O)C=CCS(C)(=O)=O

N-H: CC(=O)[N]CC(=O)C=CCS(C)(=O)=O + [H], 461
C-H: CC(=O)NCC(=O)C=[C]CS(C)(=O)=O + [H], 459
C-H: CC(=O)NCC(=O)[C]=CCS(C)(=O)=O + [H], 458
C-C: [CH]=CC(=O)CNC(C)=O + [CH2]S(C)(=O)=O, 443
C-H: [CH2]S(=O)(=O)CC=CC(=O)CNC(C)=O + [H], 437
C-C: CC(=O)NC[C]=O + [CH]=CCS(C)(=O)=O, 418
C-H: [CH2]C(=O)NCC(=O)C=CCS(C)(=O)=O + [H], 417
C-N: C[C]=O + CS(=O)(=O)CC=CC(=O)C[NH], 414
C-N: CC([NH])=O + [CH2]C(=O)C=CCS(C)(=O)=O, 384
C-C: [CH3] + CS(=O)(=O)CC=CC(=O)CN[C]=O, 381
C-H: CC(=O)NCC(=O)C=C[CH]S(C)(=O)=O + [H], 367
C-C: [CH2]NC(C)=O + CS(=O)(=O)CC=C[C]=O, 338
C-S: CC(=O)NCC(=O)C=CC[S](=O)=O + [CH3], 309
C-S: [CH2]C=CC(=O)CNC(C)=O + C[S](=O)=O, 231

CN(CS)C(=O)C[N+](=O)[O-]

C-H: CN(CS)C(=O)[CH][N+](=O)[O-] + [H], 409
C-H: [CH2]N(CS)C(=O)C[N+](=O)[O-] + [H], 394
C-H: CN([CH]S)C(=O)C[N+](=O)[O-] + [H], 393
C-N: C[N]CS + O=[C]C[N+](=O)[O-], 390
C-N: [CH3] + O=C(C[N+](=O)[O-])[N]CS, 376
S-H: CN(C[S])C(=O)C[N+](=O)[O-] + [H], 370
C-N: C[N]C(=O)C[N+](=O)[O-] + [CH2]S, 358
C-C: CN([C]=O)CS + [CH2][N+](=O)[O-], 345
C-S: [CH2]N(C)C(=O)C[N+](=O)[O-] + [SH], 288
C-N: [CH2]C(=O)N(C)CS + O=[N+][O-], 223

NC(=S)CC(=O)O

O-H: NC(=S)CC([O])=O + [H], 468
C-O: NC(=S)C[C]=O + [OH], 461
C-N: [NH2] + O=C(O)C[C]=S, 428
N-H: [NH]C(=S)CC(=O)O + [H], 408
C-H: NC(=S)[CH]C(=O)O + [H], 358
C-C: [CH2]C(N)=S + O=[C]O, 349
C-C: N[C]=S + [CH2]C(=O)O, 341

C=CC=NN

C-H: [CH]=CC=NN + [H], 468
C-C: [CH]=C + [CH]=NN, 452
C-H: C=C[C]=NN + [H], 427
C-H: C=[C]C=NN + [H], 415
N-H: C=CC=N[NH] + [H], 359
N-N: C=CC=[N] + [NH2], 268

COC(=O)c1cccc(OCC(F)(F)F)c1

C-F: COC(=O)c1cccc(OC[C](F)F)c1 + [F], 532
C-H: COC(=O)c1[c]ccc(OCC(F)(F)F)c1 + [H], 480
C-H: COC(=O)c1[c]c(OCC(F)(F)F)ccc1 + [H], 477
C-H: COC(=O)c1cc[c]c(OCC(F)(F)F)c1 + [H], 475
C-H: COC(=O)c1c[c]cc(OCC(F)(F)F)c1 + [H], 474
C-C: CO[C]=O + FC(F)(F)COc1c[c]ccc1, 452
C-O: COC(=O)c1c[c]ccc1 + [O]CC(F)(F)F, 428
C-O: C[O] + O=[C]c1cccc(OCC(F)(F)F)c1, 423
C-H: [CH2]OC(=O)c1cccc(OCC(F)(F)F)c1 + [H], 416
C-H: COC(=O)c1cccc(O[CH]C(F)(F)F)c1 + [H], 409
C-C: [CH2]Oc1cccc(C(=O)OC)c1 + F[C](F)F, 398
C-O: [CH3] + [O]C(=O)c1cccc(OCC(F)(F)F)c1, 369
C-O: COC(=O)c1cccc([O])c1 + [CH2]C(F)(F)F, 280

C=CC(CCC(F)(F)F)CC(C)=O

C-F: C=CC(CC[C](F)F)CC(C)=O + [F], 530
C-H: [CH]=CC(CCC(F)(F)F)CC(C)=O + [H], 461
C-H: C=[C]C(CCC(F)(F)F)CC(C)=O + [H], 448
C-H: C=CC(C[CH]C(F)(F)F)CC(C)=O + [H], 425
C-C: [CH2]CC(C=C)CC(C)=O + F[C](F)F, 422
C-C: [CH]=C + CC(=O)C[CH]CCC(F)(F)F, 413
C-H: C=CC([CH]CC(F)(F)F)CC(C)=O + [H], 412
C-H: [CH2]C(=O)CC(C=C)CCC(F)(F)F + [H], 403
C-C: [CH2]C(C=C)CC(C)=O + [CH2]C(F)(F)F, 389
C-H: C=CC([CH]C(C)=O)CCC(F)(F)F + [H], 384
C-C: C=CC(C[C]=O)CCC(F)(F)F + [CH3], 352
C-H: C=C[C](CCC(F)(F)F)CC(C)=O + [H], 348
C-C: [CH2]C(C=C)CCC(F)(F)F + C[C]=O, 347
C-C: C=C[CH]CC(C)=O + [CH2]CC(F)(F)F, 312
C-C: C=C[CH]CCC(F)(F)F + [CH2]C(C)=O, 290